## Reaction thermochemistry (computed, gas phase, 298.15 K, machine-learned potential, ±0.6 kcal/mol)

{"reaction": "O=C(O)[SiH2]OCCl + CN (methylamine) = CNC(=O)[SiH2]OCCl + O (water)", "delta_h_kcal_per_mol": -8.2}
{"reaction": "O=C(O)[SiH2]OCCl + CO (methanol) = COC(=O)[SiH2]OCCl + O (water)", "delta_h_kcal_per_mol": -5.4}
{"reaction": "COCC(=O)OCC(=O)OC + O (water) = CO (methanol) + COCC(=O)OCC(=O)O", "delta_h_kcal_per_mol": 4.8}
{"reaction": "COCC(=O)OCC(=O)OC + O (water) = COC(=O)CO + COCC(=O)O", "delta_h_kcal_per_mol": 1.3}
{"reaction": "CC(=O)CC=NCS + ClCl (chlorine) = CC(=O)CC=NC(S)Cl + Cl (hydrogen chloride)", "delta_h_kcal_per_mol": -28.0}
{"reaction": "CC(=O)CC=NCS + [H][H] (hydrogen) = CC(=O)CCNCS", "delta_h_kcal_per_mol": -23.3}
{"reaction": "CC(C)(C)C1CC(C(F)(F)F)CCC1=O + CN (methylamine) = CN=C1CCC(C(F)(F)F)CC1C(C)(C)C + O (water)", "delta_h_kcal_per_mol": 0.7}
{"reaction": "CC(C)(C)C1CC(C(F)(F)F)CCC1=O + ClCl (chlorine) = CC(C)(C)C1C(=O)CCC(C(F)(F)F)C1Cl + Cl (hydrogen chloride)", "delta_h_kcal_per_mol": -24.8}
{"reaction": "CCOC(=O)C(O)O + ClCl (chlorine) = O=C(OCCCl)C(O)O + Cl (hydrogen chloride)", "delta_h_kcal_per_mol": -27.1}
{"reaction": "CCOC(=O)C(O)O + ClCl (chlorine) = CC(Cl)OC(=O)C(O)O + Cl (hydrogen chloride)", "delta_h_kcal_per_mol": -30.4}
{"reaction": "CCC(=O)CCC(=O)F + ClCl (chlorine) = O=C(F)CCC(=O)CCCl + Cl (hydrogen chloride)", "delta_h_kcal_per_mol": -27.7}
{"reaction": "CCC(=O)CCC(=O)F + NO (hydroxylamine) = CCC(CCC(=O)F)=NO + O (water)", "delta_h_kcal_per_mol": -9.4}